Calculated geometry (gas phase, Å, at the energy minimum):

C#C[C@@H]1CC[C@@H](NC(C)=O)CC1, C10H15NO

Rotational constants (GHz): 2.918, 0.401, 0.376

27
C#C[C@@H]1CC[C@@H](NC(C)=O)CC1 C10H15NO
C -0.844 -1.654 -4.517
C -0.879 -1.154 -3.420
C -0.896 -0.561 -2.084
C 0.286 0.392 -1.880
C 0.250 1.006 -0.487
C 0.253 -0.078 0.587
N 0.213 0.487 1.923
C 1.322 1.003 2.514
C 1.114 1.618 3.876
O 2.417 0.974 1.977
C -0.915 -1.033 0.394
C -0.898 -1.646 -1.001
H -0.819 -2.089 -5.485
H -1.820 0.020 -1.985
H 1.215 -0.168 -2.015
H 0.270 1.170 -2.643
H 1.105 1.663 -0.331
H -0.658 1.608 -0.372
H 1.191 -0.631 0.511
H -0.674 0.587 2.382
H 1.890 1.251 4.542
H 1.231 2.697 3.790
H 0.137 1.399 4.299
H -1.852 -0.482 0.537
H -0.881 -1.817 1.152
H -1.756 -2.303 -1.139
H -0.001 -2.259 -1.124

C#C[C@@H]1CC[C@@H](OC(F)(F)F)CC1, C9H11F3O

Rotational constants (GHz): 2.335, 0.345, 0.328

24
C#C[C@@H]1CC[C@@H](OC(F)(F)F)CC1 C9H11F3O
C 2.174 2.360 2.874
C 1.751 1.496 2.147
C 1.214 0.469 1.256
C 1.269 0.922 -0.207
C 0.712 -0.156 -1.132
C -0.703 -0.520 -0.730
O -1.164 -1.621 -1.555
C -2.054 -1.304 -2.493
F -3.200 -0.830 -1.981
F -2.336 -2.387 -3.194
F -1.608 -0.362 -3.339
C -0.780 -0.973 0.712
C -0.223 0.100 1.642
H 2.554 3.115 3.516
H 1.835 -0.427 1.358
H 2.294 1.163 -0.483
H 0.687 1.841 -0.309
H 0.727 0.181 -2.168
H 1.325 -1.058 -1.070
H -1.367 0.334 -0.883
H -0.201 -1.895 0.811
H -1.813 -1.207 0.966
H -0.839 1.001 1.587
H -0.253 -0.245 2.675

C#C[C@@H]1CC[C@H]([SiH3])CC1, C8H14Si

Rotational constants (GHz): 2.333, 0.832, 0.821

23
C#C[C@@H]1CC[C@H]([SiH3])CC1 C8H14Si
C 1.898 -2.374 1.215
C 0.832 -1.816 1.301
C -0.453 -1.116 1.384
C -1.241 -1.261 0.073
C -0.566 -0.519 -1.075
C -0.361 0.964 -0.742
Si 0.459 1.884 -2.152
C 0.429 1.113 0.565
C -0.247 0.370 1.713
H 2.834 -2.870 1.144
H -1.028 -1.576 2.190
H -1.359 -2.317 -0.169
H -2.240 -0.846 0.233
H 0.405 -0.983 -1.277
H -1.164 -0.628 -1.982
H -1.350 1.419 -0.595
H -0.344 1.762 -3.387
H 1.803 1.320 -2.406
H 0.605 3.318 -1.820
H 0.539 2.167 0.828
H 1.438 0.712 0.428
H 0.338 0.465 2.628
H -1.228 0.813 1.902